**Geometry (calculated, gas phase, Å, at the energy minimum)**

**COC[P@@](CC(C)(C)C)[C@H]1NCC[C@@H](CO)CN1C#N, C14H28N3O2P**

48
COC[P@@](CC(C)(C)C)[C@H]1NCC[C@@H](CO)CN1C#N
C 1.214 4.136 0.851
O 0.884 2.763 0.788
C 1.042 2.250 -0.523
P 0.775 0.426 -0.594
C 2.047 -0.167 0.611
C 3.336 -0.739 -0.000
C 3.022 -1.992 -0.813
C 4.014 0.295 -0.897
C 4.279 -1.106 1.144
C -0.689 0.320 0.563
N -1.732 1.228 0.123
C -3.045 1.007 0.740
C -3.931 0.125 -0.133
C -3.505 -1.338 -0.227
C -4.352 -2.091 -1.237
O -4.079 -1.563 -2.529
C -2.023 -1.511 -0.556
N -1.164 -1.061 0.544
C -1.292 -1.686 1.712
N -1.386 -2.260 2.721
H 2.260 4.298 0.579
H 0.582 4.724 0.179
H 1.052 4.461 1.875
H 0.332 2.728 -1.208
H 2.051 2.457 -0.899
H 2.280 0.645 1.305
H 1.562 -0.956 1.194
H 3.938 -2.419 -1.223
H 2.350 -1.768 -1.642
H 2.547 -2.749 -0.186
H 4.232 1.211 -0.344
H 3.385 0.549 -1.753
H 4.956 -0.097 -1.284
H 4.534 -0.227 1.736
H 3.817 -1.839 1.806
H 5.205 -1.535 0.756
H -0.358 0.510 1.590
H -1.408 2.165 0.322
H -3.524 1.982 0.833
H -2.960 0.594 1.753
H -4.951 0.160 0.257
H -3.946 0.555 -1.135
H -3.677 -1.819 0.743
H -5.410 -1.976 -0.987
H -4.105 -3.157 -1.200
H -4.615 -2.032 -3.170
H -1.802 -2.562 -0.749
H -1.742 -0.938 -1.437

Rotational constants (GHz): 0.421, 0.192, 0.164

**O=C(O[C@@H]1CCC[C@@H]2SCC[C@@H]2[C@H]2CSC[C@H]21)[C@H]1CCCS1, C17H26O2S3**

48
O=C(O[C@@H]1CCC[C@@H]2SCC[C@@H]2[C@H]2CSC[C@H]21)[C@H]1CCCS1
O -2.115 0.782 1.520
C -2.443 0.253 0.488
O -1.582 -0.181 -0.445
C -0.181 0.103 -0.189
C 0.110 1.548 -0.577
C 1.173 2.255 0.270
C 2.634 1.982 -0.097
C 3.291 0.782 0.578
S 4.995 0.635 -0.068
C 5.118 -1.150 0.252
C 3.787 -1.567 0.885
C 2.676 -0.620 0.420
C 2.097 -0.856 -0.994
C 2.539 -2.135 -1.706
S 1.489 -3.491 -1.092
C 0.234 -2.360 -0.424
C 0.562 -0.969 -0.971
C -3.865 0.017 0.040
C -4.864 0.017 1.194
C -6.165 0.618 0.680
C -5.762 1.886 -0.056
S -4.330 1.408 -1.069
H -0.028 -0.018 0.883
H -0.824 2.097 -0.452
H 0.368 1.606 -1.638
H 1.004 3.326 0.157
H 0.996 2.033 1.326
H 2.733 1.903 -1.182
H 3.229 2.854 0.186
H 3.355 0.992 1.649
H 5.308 -1.655 -0.693
H 5.954 -1.351 0.918
H 3.549 -2.611 0.681
H 3.873 -1.460 1.967
H 1.865 -0.710 1.146
H 2.393 -0.023 -1.633
H 2.389 -2.027 -2.779
H 3.580 -2.388 -1.532
H 0.281 -2.367 0.667
H -0.755 -2.689 -0.730
H 0.212 -0.917 -2.006
H -3.903 -0.897 -0.548
H -4.996 -0.992 1.584
H -4.458 0.637 1.993
H -6.654 -0.067 -0.015
H -6.858 0.833 1.493
H -6.535 2.261 -0.722
H -5.477 2.672 0.641

Rotational constants (GHz): 0.469, 0.109, 0.096

**O=C(O[C@@H]1CCC[C@@H]2SCC[C@H]2[C@@H]2CSC[C@@H]21)[C@H]1CCCS1, C17H26O2S3**

48
O=C(O[C@@H]1CCC[C@@H]2SCC[C@H]2[C@@H]2CSC[C@@H]21)[C@H]1CCCS1
O 0.913 2.964 -0.263
C 1.190 2.032 0.449
O 0.450 0.919 0.578
C -0.765 0.818 -0.198
C -1.838 0.406 0.803
C -3.187 -0.009 0.203
C -3.418 -1.518 0.121
C -2.514 -2.279 -0.843
S -3.180 -3.960 -1.072
C -1.548 -4.575 -1.523
C -0.616 -3.899 -0.528
C -1.025 -2.413 -0.418
C -0.129 -1.519 -1.280
C 1.338 -1.507 -0.847
S 2.137 -0.199 -1.827
C 0.552 0.555 -2.338
C -0.542 -0.045 -1.445
C 2.400 1.954 1.347
C 3.439 3.022 1.026
C 3.009 4.293 1.747
C 2.704 3.881 3.180
S 1.855 2.271 3.070
H -0.999 1.817 -0.566
H -1.976 1.268 1.456
H -1.450 -0.386 1.442
H -3.320 0.440 -0.785
H -3.982 0.404 0.824
H -4.454 -1.687 -0.180
H -3.308 -1.956 1.117
H -2.559 -1.797 -1.823
H -1.315 -4.297 -2.552
H -1.537 -5.660 -1.444
H -0.739 -4.383 0.440
H 0.427 -4.010 -0.824
H -0.926 -2.113 0.625
H -0.154 -1.933 -2.298
H 1.427 -1.281 0.215
H 1.841 -2.447 -1.059
H 0.369 0.303 -3.380
H 0.622 1.636 -2.238
H -1.482 0.005 -1.998
H 2.805 0.946 1.292
H 4.406 2.689 1.404
H 3.515 3.162 -0.051
H 2.112 4.689 1.274
H 3.785 5.058 1.717
H 2.049 4.582 3.690
H 3.617 3.761 3.761

Rotational constants (GHz): 0.475, 0.122, 0.112

**C=C(C)[C@@H](NSC)C(=O)O, C6H11NO2S**

21
C=C(C)[C@@H](NSC)C(=O)O
C -0.359 -0.014 -2.235
C -0.777 -0.345 -1.014
C -2.186 -0.745 -0.703
C 0.177 -0.290 0.155
N -0.259 0.676 1.151
S 0.052 2.300 0.862
C 1.850 2.434 0.964
C 0.305 -1.635 0.847
O 0.224 -1.809 2.035
O 0.560 -2.624 -0.023
H -1.032 -0.032 -3.081
H 0.664 0.286 -2.415
H -2.220 -1.743 -0.261
H -2.795 -0.749 -1.603
H -2.623 -0.056 0.020
H 1.180 -0.070 -0.233
H -0.052 0.369 2.092
H 2.208 2.135 1.946
H 2.080 3.487 0.805
H 2.345 1.853 0.188
H 0.657 -3.429 0.502

Rotational constants (GHz): 1.448, 0.833, 0.664

**N#Cc1ccc(C[C@@H](C(=O)O)C(F)(F)F)cc1, C11H8F3NO2**

25
N#Cc1ccc(C[C@@H](C(=O)O)C(F)(F)F)cc1
N -0.332 -4.925 -2.867
C -0.429 -3.930 -2.283
C -0.548 -2.698 -1.558
C -0.690 -2.720 -0.169
C -0.808 -1.526 0.525
C -0.787 -0.302 -0.146
C -0.881 0.985 0.629
C 0.483 1.386 1.199
C 1.443 1.752 0.080
O 1.135 2.369 -0.903
O 2.678 1.290 0.317
C 0.347 2.555 2.157
F -0.369 2.197 3.229
F 1.539 2.970 2.594
F -0.263 3.599 1.598
C -0.646 -0.293 -1.533
C -0.527 -1.481 -2.241
H -0.710 -3.666 0.352
H -0.924 -1.545 1.601
H -1.582 0.870 1.454
H -1.236 1.789 -0.013
H 0.919 0.572 1.777
H 3.231 1.572 -0.424
H -0.623 0.652 -2.059
H -0.420 -1.473 -3.315

Rotational constants (GHz): 1.111, 0.222, 0.208